Distorted molecules, computed positions (Å), relaxed positions (Å), forces (kJ/mol/Å, ±0.9) and work on the way back, half of force times distance (kJ/mol). Atoms in the order of the SMILES, hydrogens last

PCc1ccccc1:

atom x y z x0 y0 z0 Fx Fy Fz work
P1 -2.045 -0.459 2.207 -2.045 -0.459 2.207 -45.7 -114.4 -149.8 0.0
C2 -0.209 -0.417 1.903 -0.209 -0.417 1.903 -2.3 -4.7 -2.7 0.0
C3 0.197 -0.112 0.494 0.197 -0.112 0.494 0.2 0.9 0.7 0.0
C4 0.382 1.206 0.077 0.382 1.206 0.077 1.2 0.3 -1.1 0.0
C5 0.725 1.494 -1.239 0.725 1.494 -1.239 -0.5 1.7 0.0 0.0
C6 0.887 0.465 -2.160 0.887 0.465 -2.160 0.3 1.3 -0.5 0.0
C7 0.707 -0.853 -1.754 0.707 -0.853 -1.754 -0.5 -1.4 3.4 0.0
C8 0.365 -1.137 -0.436 0.365 -1.137 -0.436 1.6 0.8 -3.5 0.0
H9 -2.412 -1.341 0.981 -2.379 -1.261 1.093 48.7 117.9 156.9 14.3
H10 -2.351 0.744 1.531 -2.351 0.744 1.531 0.2 -2.6 -3.9 0.0
H11 0.177 -1.388 2.217 0.177 -1.388 2.217 -0.8 2.1 -0.4 0.0
H12 0.200 0.323 2.593 0.200 0.323 2.593 -1.7 0.3 0.1 0.0
H13 0.257 2.012 0.789 0.257 2.012 0.789 -0.2 0.3 0.5 0.0
H14 0.866 2.521 -1.545 0.866 2.521 -1.545 0.0 -1.0 0.4 0.0
H15 1.156 0.687 -3.183 1.156 0.687 -3.183 -0.3 -0.4 0.3 0.0
H16 0.837 -1.660 -2.460 0.837 -1.660 -2.460 0.1 -0.8 -0.8 0.0
H17 0.228 -2.166 -0.126 0.228 -2.166 -0.126 -0.5 -0.3 0.7 0.0

Sum of the work: 14.3 kJ/mol. Energy above the relaxed shape: 16.0 kJ/mol

N[C@@H](CO)Oc1ccccc1:

atom x y z x0 y0 z0 Fx Fy Fz work
N1 -1.515 -1.166 -1.271 -1.532 -1.126 -1.259 -60.2 272.8 -80.0 5.5
C2 -0.845 0.148 -1.365 -0.870 0.143 -1.383 -67.0 -33.2 -98.6 1.8
C3 -1.749 1.090 -2.194 -1.760 1.077 -2.180 1.8 -226.8 80.9 2.0
O4 -1.989 0.538 -3.458 -2.013 0.549 -3.460 -2.0 9.5 -45.3 0.1
O5 -0.629 0.836 -0.124 -0.632 0.812 -0.147 -80.9 -48.8 -171.0 2.7
C6 0.322 0.329 0.648 0.342 0.330 0.677 151.8 53.0 246.9 5.1
C7 0.433 0.993 1.906 0.436 0.955 1.921 178.3 -195.0 88.8 4.6
C8 1.395 0.570 2.884 1.404 0.557 2.827 -136.6 -129.8 -539.6 15.6
C9 2.260 -0.461 2.491 2.288 -0.473 2.511 97.0 67.3 298.8 3.9
C10 2.180 -1.077 1.303 2.190 -1.091 1.275 -18.2 -75.5 -215.2 3.5
C11 1.231 -0.690 0.349 1.222 -0.698 0.350 -69.9 32.9 14.6 0.2
H12 -2.329 -1.032 -0.694 -2.349 -1.031 -0.671 -23.7 -23.7 20.0 0.5
H13 -0.937 -1.832 -0.873 -0.938 -1.834 -0.854 113.6 -142.7 90.1 0.9
H14 0.087 -0.018 -1.936 0.071 -0.003 -1.917 -21.3 25.4 50.6 0.8
H15 -1.264 2.013 -2.278 -1.268 2.038 -2.306 61.4 131.8 -40.7 2.1
H16 -2.660 1.221 -1.624 -2.686 1.237 -1.614 -43.6 15.0 16.0 0.8
H17 -2.221 -0.396 -3.362 -2.217 -0.382 -3.327 12.9 30.8 28.8 0.7
H18 -0.244 1.744 2.176 -0.255 1.752 2.150 -89.6 97.1 2.3 0.9
H19 1.454 1.025 3.775 1.470 1.053 3.785 22.3 144.6 291.3 3.7
H20 3.033 -0.755 3.220 3.042 -0.783 3.219 -38.7 -0.7 -47.3 -0.1
H21 2.858 -1.875 1.002 2.870 -1.891 1.013 -6.4 19.9 32.1 0.0
H22 1.165 -1.189 -0.596 1.185 -1.191 -0.609 19.2 -23.9 -23.7 0.4

Sum of the work: 55.6 kJ/mol. Energy above the relaxed shape: 54.5 kJ/mol

COC(=O)[C@@H](N)C(=O)NCC(=O)O:

atom x y z x0 y0 z0 Fx Fy Fz work
C1 -3.043 -0.382 -2.430 -3.070 -0.436 -2.484 -576.7 -107.0 -293.0 18.6
O2 -1.690 -0.419 -2.326 -1.646 -0.372 -2.334 121.6 44.5 67.2 3.5
C3 -1.222 0.504 -1.464 -1.224 0.560 -1.484 526.1 -421.5 -398.9 -8.3
O4 -1.800 1.276 -0.902 -1.931 1.378 -0.951 -597.9 604.1 443.0 59.1
C5 0.267 0.556 -1.314 0.278 0.487 -1.259 -64.1 -962.9 -370.5 22.7
N6 0.937 1.594 -1.009 0.880 1.777 -0.974 141.9 1199.9 16.1 106.0
C7 0.544 -0.414 -0.077 0.522 -0.499 -0.107 -540.3 -154.2 -542.6 20.6
O8 -0.211 -1.350 0.107 -0.227 -1.430 0.118 -27.1 -46.7 66.5 2.5
N9 1.594 -0.145 0.519 1.663 -0.254 0.580 -89.9 -1279.6 662.5 86.8
C10 1.893 -0.954 1.745 1.921 -0.967 1.793 317.8 243.2 9.5 3.1
C11 1.392 -0.216 2.950 1.288 -0.300 2.995 943.9 -2263.8 30.5 46.7
O12 0.877 0.668 2.975 0.714 0.753 2.988 -1150.9 2207.1 91.9 188.2
O13 1.389 -1.158 4.094 1.473 -1.043 4.102 169.7 -90.7 -385.0 0.4
H14 -3.336 -1.203 -3.219 -3.251 -1.244 -3.184 79.1 122.2 142.1 3.3
H15 -3.710 -0.748 -1.488 -3.531 -0.647 -1.523 185.8 154.2 -178.2 27.5
H16 -3.537 0.616 -3.100 -3.453 0.505 -2.871 154.4 -229.2 258.6 48.8
H17 0.752 0.150 -2.314 0.743 0.052 -2.143 -94.4 -25.1 193.4 18.2
H18 0.970 2.368 -1.792 0.980 2.311 -1.825 51.4 -221.0 105.3 4.8
H19 0.239 2.182 -0.491 0.251 2.298 -0.373 90.4 -35.9 85.1 3.5
H20 1.988 0.581 0.461 2.060 0.662 0.429 671.0 1244.9 -150.0 77.0
H21 3.008 -1.039 1.991 2.993 -1.050 1.972 -119.8 1.3 -107.7 1.9
H22 1.499 -1.907 1.737 1.515 -1.972 1.707 -93.5 -171.1 -38.1 5.4
H23 1.173 -0.618 4.785 1.051 -0.567 4.829 -98.3 187.5 292.0 17.2

Sum of the work: 757.5 kJ/mol. Energy above the relaxed shape: 698.4 kJ/mol

C=C(C)COC(=O)OCC(C)=O:

atom x y z x0 y0 z0 Fx Fy Fz work
C1 -2.485 -3.343 0.542 -2.508 -3.427 0.544 -24.9 -467.0 360.7 20.3
C2 -1.366 -2.800 0.614 -1.337 -2.797 0.454 373.0 377.0 -405.5 38.4
C3 -0.157 -3.463 1.064 -0.073 -3.308 1.074 656.6 1774.4 -1061.0 159.8
C4 -1.303 -1.385 -0.533 -1.225 -1.529 -0.330 531.1 -602.5 611.2 126.1
O5 -0.817 -0.514 0.483 -0.694 -0.519 0.554 53.5 105.8 -130.3 -1.6
C6 -0.463 0.535 -0.212 -0.425 0.633 -0.044 310.4 251.6 1307.8 128.1
O7 -0.613 0.817 -1.257 -0.612 0.901 -1.201 -119.8 271.4 -1035.9 -17.7
O8 0.159 1.567 0.899 0.069 1.471 0.877 -209.0 -88.7 -159.3 15.4
C9 0.524 3.004 0.377 0.528 2.693 0.333 443.0 -1198.0 -161.7 190.7
C10 1.798 2.492 -0.490 1.813 2.517 -0.459 243.4 45.2 203.5 5.5
C11 2.360 3.852 -1.030 2.309 3.757 -1.149 -1053.7 -118.6 261.5 16.9
O12 2.279 1.339 -0.486 2.373 1.451 -0.521 -149.5 358.8 -73.0 14.3
H13 -3.254 -3.100 0.039 -3.402 -3.021 0.091 -509.1 221.2 -324.5 38.0
H14 -2.590 -4.252 1.084 -2.598 -4.367 1.070 -35.3 -89.0 40.6 5.0
H15 0.499 -2.602 1.655 0.336 -2.573 1.765 -156.9 -189.5 -75.6 5.9
H16 -0.219 -4.113 1.582 -0.251 -4.237 1.613 -155.0 -1450.2 1085.1 109.2
H17 0.714 -3.532 0.221 0.684 -3.488 0.310 -241.4 -52.0 144.0 8.9
H18 -2.261 -1.349 -0.642 -2.190 -1.201 -0.711 -511.4 93.1 -175.0 -5.2
H19 -0.536 -1.827 -1.142 -0.536 -1.639 -1.168 -16.9 85.0 -99.9 9.3
H20 0.782 3.380 1.195 0.719 3.345 1.183 151.1 424.7 600.0 -15.8
H21 -0.042 3.088 -0.348 -0.230 3.150 -0.303 -620.4 281.9 -569.1 54.3
H22 3.142 3.862 -1.480 3.322 3.598 -1.505 981.7 -10.8 -415.9 95.0
H23 2.226 4.663 -0.200 2.274 4.617 -0.481 -9.0 -126.7 -207.3 31.8
H24 1.685 3.850 -2.083 1.658 3.972 -1.997 68.5 102.9 279.6 17.4

Sum of the work: 1050.0 kJ/mol. Energy above the relaxed shape: 1115.9 kJ/mol

N#C/C=C\C=N/Cl:

atom x y z x0 y0 z0 Fx Fy Fz work
N1 -0.370 -3.001 -0.148 -0.370 -3.001 -0.148 -0.7 -5.6 -2.0 0.0
C2 -0.377 -1.976 0.392 -0.377 -1.976 0.392 0.9 7.7 3.1 0.0
C3 -0.385 -0.716 1.067 -0.385 -0.716 1.067 -2.4 -8.6 3.5 0.0
C4 -0.066 0.439 0.459 -0.066 0.439 0.459 7.4 18.7 -14.3 0.0
C5 0.316 0.502 -0.942 0.316 0.502 -0.942 -5.1 -130.6 -51.5 0.0
N6 0.651 1.521 -1.646 0.651 1.521 -1.646 -12.2 -504.8 -230.9 0.0
Cl7 0.650 2.854 -0.911 0.650 3.035 -0.810 20.1 628.7 268.4 70.5
H8 -0.665 -0.735 2.110 -0.665 -0.735 2.110 0.2 0.2 -0.9 0.0
H9 -0.087 1.358 1.024 -0.087 1.358 1.024 -3.1 -3.5 8.0 0.0
H10 0.332 -0.427 -1.507 0.332 -0.427 -1.507 -4.8 -2.0 16.8 0.0

Sum of the work: 70.5 kJ/mol. Energy above the relaxed shape: 57.9 kJ/mol

C=Cc1ccc(B(O)O)o1:

atom x y z x0 y0 z0 Fx Fy Fz work
C1 1.515 -0.660 -2.738 1.515 -0.660 -2.738 -0.1 0.6 -1.4 0.0
C2 0.914 0.477 -2.370 0.914 0.477 -2.370 -1.4 -0.1 2.3 0.0
C3 0.251 0.680 -1.103 0.251 0.680 -1.103 -2.2 10.1 -2.6 0.0
C4 -0.402 1.766 -0.586 -0.402 1.766 -0.586 3.0 -0.4 -6.6 0.0
C5 -0.850 1.378 0.706 -0.850 1.378 0.706 3.9 -1.9 -7.1 0.0
C6 -0.445 0.087 0.900 -0.445 0.087 0.900 -41.7 114.3 -10.8 0.0
B7 -0.626 -0.884 2.088 -0.626 -0.884 2.088 -155.5 470.7 -60.8 0.0
O8 -1.323 -0.406 3.162 -1.323 -0.406 3.162 13.3 -54.2 16.4 0.0
O9 -0.045 -1.964 1.766 -0.090 -2.133 1.994 78.6 -808.8 491.1 122.6
O10 0.232 -0.341 -0.215 0.232 -0.341 -0.215 -2.3 0.0 6.8 0.0
H11 1.992 -0.743 -3.702 1.992 -0.743 -3.702 0.4 -1.1 0.3 0.0
H12 1.534 -1.516 -2.080 1.534 -1.516 -2.080 0.7 -0.2 -0.3 0.0
H13 0.897 1.330 -3.036 0.897 1.330 -3.036 0.3 0.1 -0.6 0.0
H14 -0.537 2.713 -1.079 -0.537 2.713 -1.079 0.7 0.0 -1.4 0.0
H15 -1.405 1.966 1.416 -1.405 1.966 1.416 0.8 -0.2 -0.4 0.0
H16 -1.418 -1.018 3.891 -1.418 -1.018 3.891 -4.6 -2.0 11.3 0.0
H17 -0.238 -2.698 2.753 -0.238 -2.698 2.753 106.2 272.7 -436.4 0.0

Sum of the work: 122.6 kJ/mol. Energy above the relaxed shape: 157.7 kJ/mol